**Enthalpies of isomers (calculated, gas phase, 298.15 K, machine-learned potential, ±1 kJ/mol)**

C7H10O2S2

isomer: enthalpy above the lowest of these (kJ/mol)
- C=C[C@H](S)S/C=C/CC(=O)O: 1
- C=C[C@H](S)S/C=C\CC(=O)O: 0

C4H8BrF

- C[C@H](CF)CBr: 15
- C[C@H](F)CCBr: 1
- CC(C)(Br)CF: 0

C11H14N2O2

- C=C[C@H](N/C=C/NC(C)=O)c1ccco1: 7
- C=C[C@H](N/C=C\NC(C)=O)c1ccco1: 0